**Computed conformers (gas phase, atoms numbered as in the SMILES, hydrogens last, ±0.004 eV)**

CSCC[C@H](Cl)c1ccc(Cl)cc1

conformer: shape, ΔE (eV)
- 1: C1-S2-C3-C4 66°; S2-C3-C4-C5 58°; C3-C4-C5-Cl6 -178°; C4-C5-C7-C8 66°, 0.000
- 2: C1-S2-C3-C4 -177°; S2-C3-C4-C5 63°; C3-C4-C5-Cl6 180°; C4-C5-C7-C8 67°, 0.016
- 3: C1-S2-C3-C4 -72°; S2-C3-C4-C5 -61°; C3-C4-C5-Cl6 -64°; C4-C5-C7-C8 -113°, 0.016
- 4: C1-S2-C3-C4 101°; S2-C3-C4-C5 -62°; C3-C4-C5-Cl6 -63°; C4-C5-C7-C8 -113°, 0.038
- 5: C1-S2-C3-C4 171°; S2-C3-C4-C5 -66°; C3-C4-C5-Cl6 -63°; C4-C5-C7-C8 67°, 0.041

CSCC[C@H](Cl)c1ccco1

- 1: C1-S2-C3-C4 68°; S2-C3-C4-C5 61°; C3-C4-C5-Cl6 -177°; C4-C5-C7-C8 -128°, 0.000
- 2: C1-S2-C3-C4 -71°; S2-C3-C4-C5 -62°; C3-C4-C5-Cl6 -64°; C4-C5-C7-C8 -131°, 0.009
- 3: C1-S2-C3-C4 -178°; S2-C3-C4-C5 64°; C3-C4-C5-Cl6 -179°; C4-C5-C7-C8 -126°, 0.025
- 4: C1-S2-C3-C4 102°; S2-C3-C4-C5 -61°; C3-C4-C5-Cl6 -63°; C4-C5-C7-C8 -130°, 0.034
- 5: C1-S2-C3-C4 172°; S2-C3-C4-C5 -65°; C3-C4-C5-Cl6 -62°; C4-C5-C7-C8 -130°, 0.035

CSCC[C@H](N)Cl

- 1: C1-S2-C3-C4 69°; S2-C3-C4-C5 60°; C3-C4-C5-N6 -175°; C4-C5-N6-H16 179°, 0.000
- 2: C1-S2-C3-C4 72°; S2-C3-C4-C5 178°; C3-C4-C5-N6 -174°; C4-C5-N6-H16 -179°, 0.036

CSCC[C@H]([SiH3])Cl

- 1: C1-S2-C3-C4 71°; S2-C3-C4-C5 64°; C3-C4-C5-Si6 -175°, 0.000
- 2: C1-S2-C3-C4 -174°; S2-C3-C4-C5 65°; C3-C4-C5-Si6 -177°, 0.028
- 3: C1-S2-C3-C4 73°; S2-C3-C4-C5 179°; C3-C4-C5-Si6 -176°, 0.035
- 4: C1-S2-C3-C4 -63°; S2-C3-C4-C5 -56°; C3-C4-C5-Si6 -65°, 0.042
- 5: C1-S2-C3-C4 178°; S2-C3-C4-C5 176°; C3-C4-C5-Si6 -177°, 0.052

C[Si](C)(C)[C@H](Cl)CCC(=O)O

- 1: C1-Si2-C5-Cl6 63°; Si2-C5-C7-C8 -174°; C5-C7-C8-C9 69°; C7-C8-C9-O10 6°; C8-C9-O11-H26 -179°, 0.000
- 2: C1-Si2-C5-Cl6 63°; Si2-C5-C7-C8 -177°; C5-C7-C8-C9 178°; C7-C8-C9-O10 1°; C8-C9-O11-H26 -180°, 0.036
- 3: C1-Si2-C5-Cl6 64°; Si2-C5-C7-C8 -175°; C5-C7-C8-C9 61°; C7-C8-C9-O10 -138°; C8-C9-O11-H26 178°, 0.079
- 4: C1-Si2-C5-Cl6 -60°; Si2-C5-C7-C8 -177°; C5-C7-C8-C9 176°; C7-C8-C9-O10 -101°; C8-C9-O11-H26 -178°, 0.079
- 5: C1-Si2-C5-Cl6 -59°; Si2-C5-C7-C8 63°; C5-C7-C8-C9 -95°; C7-C8-C9-O10 -9°; C8-C9-O11-H26 178°, 0.084

C[Si](C)(C)[C@H](Cl)CCC1CCC1

- 1: C1-Si2-C5-Cl6 -57°; Si2-C5-C7-C8 -178°; C5-C7-C8-C9 60°; C7-C8-C9-C10 167°, 0.000
- 2: C1-Si2-C5-Cl6 -60°; Si2-C5-C7-C8 -174°; C5-C7-C8-C9 180°; C7-C8-C9-C10 67°, 0.003
- 3: C1-Si2-C5-Cl6 -71°; Si2-C5-C7-C8 58°; C5-C7-C8-C9 179°; C7-C8-C9-C10 68°, 0.033
- 4: C1-Si2-C5-Cl6 -179°; Si2-C5-C7-C8 -175°; C5-C7-C8-C9 -179°; C7-C8-C9-C10 174°, 0.033
- 5: C1-Si2-C5-Cl6 -72°; Si2-C5-C7-C8 58°; C5-C7-C8-C9 175°; C7-C8-C9-C10 -171°, 0.037